Proton affinities (calculated, isolated molecules, 298.15 K, from a machine-learned potential, ±0.5 kcal/mol)

CP(C)C(Cl)CCO

ion formed: atom | proton affinity (kcal/mol)
- C[PH+](C)C(Cl)CCO: P | 228.5

ClCCCC1CO1

- ClCCCC1C[OH+]1: O | 199.5

NC(=O)CCC(F)Cl

- NC(=[OH+])CCC(F)Cl: O | 209.9